**Calculated enthalpies of isomers of C6H7N3O2 (gas phase, 298.15 K, machine-learned potential, ±2 kJ/mol)**

isomer                            ΔH relative to the lowest isomer listed (kJ/mol)
CC(=O)c1c[nH]c(=O)nc1N            0
N#CN1C[C@@H](C(N)=O)CC1=O         66
N#CCC[C@@](O)(C#N)C(N)=O          102
NC(=O)c1ccc(CO)nn1                139
CC(=O)Oc1ccc(N)nn1                148
COc1cnncc1C(N)=O                  196
N#Cc1nc([C@@H](N)CO)co1           201
COC(=O)c1nncc(C)n1                214
CC(=O)c1ncc(CO)nn1                248
CCOc1cc(C=O)nnn1                  318
NCc1cc([N+](=O)[O-])ccn1          374
O=[N+]([O-])[C@@H]1Cc2cc[nH]c2N1  412